# Calculated acidities of Oc1cccc(CCBr)c1 (isolated molecules, 298.15 K, ±2 kJ/mol)

ion formed: atom | deprotonation enthalpy (kJ/mol)
[O-]c1cccc(CCBr)c1: O | 1436